## Conformers, calculated (gas phase, atoms numbered as in the SMILES, hydrogens last, from a machine-learned potential, ±0.004 eV)

### COC[C@@H]1C[C@H]1/C=C\Br

conformer: shape | energy above the lowest (eV)
- 1: C1-O2-C3-C4 -66°; O2-C3-C4-C5 162°; C5-C6-C7-C8 -155° | 0.000
- 2: C1-O2-C3-C4 -178°; O2-C3-C4-C5 -84°; C5-C6-C7-C8 -147° | 0.013
- 3: C1-O2-C3-C4 179°; O2-C3-C4-C5 152°; C5-C6-C7-C8 -143° | 0.018
- 4: C1-O2-C3-C4 179°; O2-C3-C4-C5 32°; C5-C6-C7-C8 146° | 0.087

### COC[C@@H]1C[C@@H]1/C=C/C(F)F

- 1: C1-O2-C3-C4 -180°; O2-C3-C4-C5 147°; C5-C6-C7-C8 15°; C7-C8-C9-F10 117° | 0.000
- 2: C1-O2-C3-C4 177°; O2-C3-C4-C5 15°; C5-C6-C7-C8 151°; C7-C8-C9-F10 122° | 0.008
- 3: C1-O2-C3-C4 -178°; O2-C3-C4-C5 147°; C5-C6-C7-C8 17°; C7-C8-C9-F10 5° | 0.043
- 4: C1-O2-C3-C4 -177°; O2-C3-C4-C5 158°; C5-C6-C7-C8 -115°; C7-C8-C9-F10 124° | 0.047
- 5: C1-O2-C3-C4 -179°; O2-C3-C4-C5 -80°; C5-C6-C7-C8 16°; C7-C8-C9-F10 119° | 0.057

### COC[C@@H]1C[C@H]1/C=C/C(F)F

- 1: C1-O2-C3-C4 179°; O2-C3-C4-C5 34°; C5-C6-C7-C8 -147°; C7-C8-C9-F10 121° | 0.000
- 2: C1-O2-C3-C4 179°; O2-C3-C4-C5 153°; C5-C6-C7-C8 91°; C7-C8-C9-F10 120° | 0.063
- 3: C1-O2-C3-C4 178°; O2-C3-C4-C5 151°; C5-C6-C7-C8 -11°; C7-C8-C9-F10 10° | 0.089
- 4: C1-O2-C3-C4 -179°; O2-C3-C4-C5 -83°; C5-C6-C7-C8 39°; C7-C8-C9-F10 -5° | 0.113
- 5: C1-O2-C3-C4 69°; O2-C3-C4-C5 144°; C5-C6-C7-C8 32°; C7-C8-C9-F10 126° | 0.136